Computed proton affinities (gas phase, 298.15 K, from a machine-learned potential, ±0.5 kcal/mol):

O=CNC(=S)NCF:

ion formed: atom | proton affinity (kcal/mol)
O=CNC(=[SH+])NCF: S | 204.5
[OH+]=CNC(=S)NCF: O | 197.9

O=C1CCC(CO)N1:

OCC1CCC(=[OH+])N1: O | 217.3

NC(O)CC(F)F:

[NH3+]C(O)CC(F)F: N | 212.8

O=[N+]([O-])NCCCS:

O=[N+]([O-])[NH2+]CCCS: N | 195.3
O=[N+]([O-])NCCC[SH2+]: S | 192.9